**Bonds broken and formed, computed (gas phase, 298.15 K, bond dissociation enthalpies in kcal/mol, machine-learned potential, ±0.6 kcal/mol)**

COC(=O)C1CC(C(C)=O)CO1 + O (water) → CC(=O)O (acetic acid) + COC(=O)C1CCCO1
Broken: C-C in COC(=O)C1CC(C(C)=O)CO1 82.0, O-H in O (water) 118.6
Formed: C-O in CC(=O)O (acetic acid) 109.3, C-H in COC(=O)C1CCCO1 98.3
ΔH = 200.6 - 207.6 = -7.0 kcal/mol